Computed proton affinities (isolated molecules, 298.15 K, ±0.5 kcal/mol)

C=CC(CC#N)SC=CB(O)O:

ion formed: atom | proton affinity (kcal/mol)
C=CC(CC#N)SC=CB(O)[OH2+]: O | 199.6
C=CC(CC#N)[SH+]C=CB(O)O: S | 196.2
C=CC(CC#[NH+])SC=CB(O)O: N | 192.0

CC(C)(C)C=[O+][O-]:

CC(C)(C)C=[OH+2][O-]: O | 149.6

CS(=O)C1CC(=O)OC1=O:

CS(=[OH+])C1CC(=O)OC1=O: O | 201.0
CS(=O)C1CC(=[OH+])OC1=O: O | 191.2

CC(C)(CC#N)c1ccccc1:

CC(C)(CC#[NH+])c1ccccc1: N | 195.9